Interaction energies, computed (isolated molecules, molecules kept rigid in the shapes that they have in contact, zero with the same shapes far apart, ±0.004 eV)

**C#N (hydrogen cyanide) and CCl (chloromethane), C···Cl**

distance (Å),interaction energy (eV)
2.96,-0.068
3.16,-0.124
3.36,-0.137
3.56,-0.130
3.76,-0.115
4.06,-0.091
4.36,-0.071
4.86,-0.047
5.36,-0.032
6.36,-0.017
7.36,-0.010
9.36,-0.004

**C#CCCC#N and ClC(Cl)Cl (chloroform), C···Cl**

distance (Å),interaction energy (eV)
3.07,-0.097
3.27,-0.187
3.47,-0.207
3.67,-0.196
3.87,-0.172
4.17,-0.134
4.47,-0.101
4.97,-0.064
5.47,-0.041
6.47,-0.019
7.47,-0.010
9.47,-0.004

**CO[SiH2]CF and C (methane), Si···C**

distance (Å),interaction energy (eV)
3.44,-0.023
3.64,-0.056
3.84,-0.064
4.04,-0.060
4.24,-0.051
4.54,-0.038
4.84,-0.027
5.34,-0.015
5.84,-0.008
6.84,-0.003
7.84,-0.002
9.84,0.000

**CSC(=O)C=O and C1CCOC1 (tetrahydrofuran), S···O**

distance (Å),interaction energy (eV)
3.19,-0.123
3.39,-0.215
3.59,-0.236
3.79,-0.223
3.99,-0.198
4.29,-0.155
4.59,-0.118
5.09,-0.074
5.59,-0.047
6.59,-0.022
7.59,-0.011
9.59,-0.004